Calculated acidities (isolated molecules, 298.15 K, from a machine-learned potential, ±0.4 kcal/mol)

C=C(O)CCO

{"ion_formed": "C=C([O-])CCO", "atom": "O", "deprotonation_enthalpy_kcal_per_mol": 344.8}

C=C(O)CCl

{"ion_formed": "C=C([O-])CCl", "atom": "O", "deprotonation_enthalpy_kcal_per_mol": 348.1}

C=C(O)CF

{"ion_formed": "C=C([O-])CF", "atom": "O", "deprotonation_enthalpy_kcal_per_mol": 350.1}

C=C(O)CO

{"ion_formed": "C=C([O-])CO", "atom": "O", "deprotonation_enthalpy_kcal_per_mol": 345.7}

C=C(O)COC(C)=O

{"ion_formed": "C=C([O-])COC(C)=O", "atom": "O", "deprotonation_enthalpy_kcal_per_mol": 351.4}
{"ion_formed": "C=C(O)COC([CH2-])=O", "atom": "C", "deprotonation_enthalpy_kcal_per_mol": 355.8}

C=C(O)COc1ccccc1

{"ion_formed": "C=C([O-])COc1ccccc1", "atom": "O", "deprotonation_enthalpy_kcal_per_mol": 348.3}